## Calculated vibrations (isolated molecules, harmonic)

### CCCC(=O)OC(=O)C[N+](=O)[O-], C6H9NO5

Vibrational wavenumbers, cm⁻¹: 27, 47, 52, 74, 98, 108, 131, 209, 248, 262, 313, 365, 378, 448, 539, 553, 572, 640, 741, 753, 777, 846, 887, 915, 953, 971, 1015, 1069, 1129, 1136, 1154, 1213, 1262, 1284, 1335, 1337, 1354, 1409, 1420, 1425, 1450, 1459, 1501, 1510, 1518, 1623, 1830, 1838, 3039, 3044, 3060, 3080, 3098, 3118, 3120, 3126, 3191
Zero-point energy: 419 kJ/mol
Entropy at 298.15 K (vibrations below 60 cm^-1 counted as 60): 474.3 J/(mol K)
Rotational constants (GHz): 1.456, 0.585, 0.477

### NCCC(=O)[C@H]1CO1, C5H9NO2

Vibrational wavenumbers, cm⁻¹: 45, 97, 148, 186, 260, 272, 304, 410, 486, 571, 598, 747, 861, 876, 897, 903, 941, 970, 1066, 1094, 1120, 1158, 1166, 1177, 1226, 1244, 1262, 1354, 1391, 1414, 1434, 1441, 1508, 1530, 1659, 1764, 3017, 3045, 3089, 3096, 3118, 3169, 3217, 3510, 3595
Zero-point energy: 373 kJ/mol
Entropy at 298.15 K (vibrations below 60 cm^-1 counted as 60): 378.1 J/(mol K)
Rotational constants (GHz): 4.069, 1.240, 1.139